Conformers, calculated (gas phase, atoms numbered as in the SMILES, hydrogens last, ±0.1 kcal/mol)

**OCOC(=S)CC1CC1**

conformer,shape,relative energy (kcal/mol)
1,H10-O1-C2-O3 76°; O1-C2-O3-C4 -72°; C2-O3-C4-S5 2°; O3-C4-C6-C7 -76°; C4-C6-C7-C8 -81°,0.00
2,H10-O1-C2-O3 76°; O1-C2-O3-C4 -73°; C2-O3-C4-S5 4°; O3-C4-C6-C7 70°; C4-C6-C7-C8 150°,0.06
3,H10-O1-C2-O3 76°; O1-C2-O3-C4 -72°; C2-O3-C4-S5 2°; O3-C4-C6-C7 -92°; C4-C6-C7-C8 150°,0.24
4,H10-O1-C2-O3 -76°; O1-C2-O3-C4 72°; C2-O3-C4-S5 -3°; O3-C4-C6-C7 -88°; C4-C6-C7-C8 26°,1.81

**OCOC(=S)CCc1ccccc1**

conformer,shape,relative energy (kcal/mol)
1,H14-O1-C2-O3 76°; O1-C2-O3-C4 -74°; C2-O3-C4-S5 6°; O3-C4-C6-C7 100°; C4-C6-C7-C8 -56°,0.00
2,H14-O1-C2-O3 76°; O1-C2-O3-C4 -72°; C2-O3-C4-S5 2°; O3-C4-C6-C7 -63°; C4-C6-C7-C8 -61°,0.01
3,H14-O1-C2-O3 76°; O1-C2-O3-C4 -71°; C2-O3-C4-S5 2°; O3-C4-C6-C7 -81°; C4-C6-C7-C8 178°,0.52
4,H14-O1-C2-O3 76°; O1-C2-O3-C4 -72°; C2-O3-C4-S5 3°; O3-C4-C6-C7 77°; C4-C6-C7-C8 -179°,0.66

**OCOC(=S)CS**

conformer,shape,relative energy (kcal/mol)
1,H8-O1-C2-O3 76°; O1-C2-O3-C4 -73°; C2-O3-C4-S5 5°; O3-C4-C6-S7 85°; C4-C6-S7-H13 67°,0.00
2,H8-O1-C2-O3 76°; O1-C2-O3-C4 -73°; C2-O3-C4-S5 4°; O3-C4-C6-S7 70°; C4-C6-S7-H13 -67°,0.30
3,H8-O1-C2-O3 -77°; O1-C2-O3-C4 72°; C2-O3-C4-S5 -4°; O3-C4-C6-S7 -77°; C4-C6-S7-H13 174°,2.73
4,H8-O1-C2-O3 76°; O1-C2-O3-C4 -71°; C2-O3-C4-S5 1°; O3-C4-C6-S7 -83°; C4-C6-S7-H13 176°,3.02
5,H8-O1-C2-O3 -74°; O1-C2-O3-C4 -180°; C2-O3-C4-S5 2°; O3-C4-C6-S7 69°; C4-C6-S7-H13 -69°,3.52

**S=C(CBr)OCCCl**

conformer,shape,relative energy (kcal/mol)
1,S1-C2-C3-Br4 107°; S1-C2-O5-C6 -2°; C2-O5-C6-C7 178°; O5-C6-C7-Cl8 -68°,0.00
2,S1-C2-C3-Br4 105°; S1-C2-O5-C6 -4°; C2-O5-C6-C7 -84°; O5-C6-C7-Cl8 -177°,0.12
3,S1-C2-C3-Br4 -106°; S1-C2-O5-C6 3°; C2-O5-C6-C7 178°; O5-C6-C7-Cl8 -180°,0.25
4,S1-C2-C3-Br4 104°; S1-C2-O5-C6 -5°; C2-O5-C6-C7 -82°; O5-C6-C7-Cl8 -65°,0.47
5,S1-C2-C3-Br4 -107°; S1-C2-O5-C6 4°; C2-O5-C6-C7 -86°; O5-C6-C7-Cl8 -175°,0.50

**S=C(CBr)OCCl**

conformer,shape,relative energy (kcal/mol)
1,S1-C2-C3-Br4 -108°; S1-C2-O5-C6 0°; C2-O5-C6-Cl7 -83°,0.00
2,S1-C2-C3-Br4 106°; S1-C2-O5-C6 -5°; C2-O5-C6-Cl7 -82°,0.25
3,S1-C2-C3-Br4 -102°; S1-C2-O5-C6 3°; C2-O5-C6-Cl7 -180°,1.08
4,S1-C2-C3-Br4 105°; S1-C2-O5-C6 170°; C2-O5-C6-Cl7 -75°,5.68

**S=C(CC1CC1)OCC1CCC1**

conformer,shape,relative energy (kcal/mol)
1,S1-C2-C3-C4 -107°; C2-C3-C4-C5 149°; S1-C2-O7-C8 1°; C2-O7-C8-C9 180°; O7-C8-C9-C10 -53°,0.00
2,S1-C2-C3-C4 -107°; C2-C3-C4-C5 149°; S1-C2-O7-C8 1°; C2-O7-C8-C9 177°; O7-C8-C9-C10 -174°,0.02
3,S1-C2-C3-C4 106°; C2-C3-C4-C5 85°; S1-C2-O7-C8 -2°; C2-O7-C8-C9 -173°; O7-C8-C9-C10 55°,0.09
4,S1-C2-C3-C4 86°; C2-C3-C4-C5 150°; S1-C2-O7-C8 -3°; C2-O7-C8-C9 -85°; O7-C8-C9-C10 -63°,0.21
5,S1-C2-C3-C4 90°; C2-C3-C4-C5 151°; S1-C2-O7-C8 0°; C2-O7-C8-C9 -179°; O7-C8-C9-C10 -173°,0.25